# Computed electron affinities of radicals (isolated molecules, 298.15 K, from a machine-learned potential, ±2 kJ/mol)

radical,anion,electron affinity (kJ/mol)
[CH2]C(=O)OC1COC(OC)C1,[CH2-]C(=O)OC1COC(OC)C1,186
COC1C[C](S(C)(=O)=O)CO1,COC1C[C-](S(C)(=O)=O)CO1,207
[CH2]S(=O)(=O)C1COC(OC)C1,[CH2-]S(=O)(=O)C1COC(OC)C1,229